# Calculated deprotonation enthalpies of CC(=O)C1CCC1N (isolated molecules, 298.15 K, ±1.9 kJ/mol)

| ion formed | atom | deprotonation enthalpy (kJ/mol) |
| --- | --- | --- |
| [CH2-]C(=O)C1CCC1N | C | 1524.0 |
| CC(=O)[C-]1CCC1N | C | 1531.6 |